Electron affinities of radicals, computed (isolated molecules, 298.15 K, from a machine-learned potential, ±0.5 kcal/mol)

radical: anion; electron affinity (kcal/mol)
- COC(=O)[C](O)C(=O)OCS: COC(=O)[C-](O)C(=O)OCS; 52.9
- COC(=O)C([O])C(=O)OCS: COC(=O)C([O-])C(=O)OCS; 67.4
- COC(=O)C(O)C(=O)OC[S]: COC(=O)C(O)C(=O)OC[S-]; 64.4
- [NH]C(=O)COC(=O)NCO: [NH-]C(=O)COC(=O)NCO; 84.9
- NC(=O)[CH]OC(=O)NCO: NC(=O)[CH-]OC(=O)NCO; 47.4
- NC(=O)COC(=O)[N]CO: NC(=O)COC(=O)[N-]CO; 80.3
- NC(=O)COC(=O)NC[O]: NC(=O)COC(=O)NC[O-]; 65.9
- N#C[C](O)CB(O)O: N#C[C-](O)CB(O)O; 30.9
- N#CC([O])CB(O)O: N#CC([O-])CB(O)O; 83.3
- N#CC(O)CB([O])O: N#CC(O)CB([O-])O; 86.6
- [O]CC(CO)C(F)(F)F: [O-]CC(CO)C(F)(F)F; 69.8
- COC(=O)[C]1CC(O)CO1: COC(=O)[C-]1CC(O)CO1; 28.1
- COC(=O)C1CC([O])CO1: COC(=O)C1CC([O-])CO1; 56.3
- NCc1cccc(C=C[CH]C(N)=O)c1: NCc1cccc(C=C[CH-]C(N)=O)c1; 43.8
- [NH]C(=O)CC=Cc1cccc(CN)c1: [NH-]C(=O)CC=Cc1cccc(CN)c1; 76.6
- [CH2]S(=O)(=O)c1ccnc2ncccc12: [CH2-]S(=O)(=O)c1ccnc2ncccc12; 67.1